Computed electron affinities of radicals (gas phase, 298.15 K, from a machine-learned potential, ±0.6 kcal/mol)

radical	anion	electron affinity (kcal/mol)
[NH]c1ccc(C2COC(=O)C2)cc1	[NH-]c1ccc(C2COC(=O)C2)cc1	47.4
Nc1ccc(C2[CH]C(=O)OC2)cc1	Nc1ccc(C2[CH-]C(=O)OC2)cc1	44.3
[C]#CC1CCC(c2ccncc2)CC1	[C-]#CC1CCC(c2ccncc2)CC1	73.7
[C]#CC(=O)C=CC(O)c1ccc([N+](=O)[O-])cc1	[C-]#CC(=O)C=CC(O)c1ccc([N+](=O)[O-])cc1	98.3
C#CC(=O)C=CC([O])c1ccc([N+](=O)[O-])cc1	C#CC(=O)C=CC([O-])c1ccc([N+](=O)[O-])cc1	78.4
COC1=Cc2cccc(CO)c2[N]1	COc1cc2cccc(CO)c2[n-]1	61.0